Computed positions (Å) and forces (eV/Å, ±0.009), distorted molecules. Atoms in the order of the SMILES, hydrogens last

## CC(=O)[C@H]1N[C@@H]1CO

Energy above the relaxed shape: 4.380 eV

17
positions, forces
C 1.013 1.534 -2.021 -10.210 -0.570 -3.016
C -0.131 1.385 -0.956 -1.371 2.539 2.802
O -1.205 2.105 -0.841 4.497 -3.386 -0.907
C 0.310 0.391 0.247 -0.696 1.370 -2.858
N -0.628 0.423 1.379 5.894 -3.328 2.134
C -0.808 -0.533 0.441 2.369 -4.584 3.223
C -0.412 -1.944 1.141 0.515 -2.780 -5.282
O 0.930 -2.013 1.868 -2.720 -4.134 -4.304
H 0.409 2.128 -2.833 2.220 -0.697 1.254
H 1.776 1.845 -1.549 5.622 2.745 2.752
H 1.072 0.533 -2.300 0.825 -1.683 -1.044
H 1.385 0.031 0.256 -1.545 0.606 0.441
H -1.060 1.207 1.441 -4.046 6.087 -0.128
H -1.687 -0.613 -0.045 -2.483 -0.044 -2.309
H -0.138 -2.595 0.067 -1.053 1.199 3.188
H -1.388 -2.413 1.611 2.411 0.874 -0.276
H 0.710 -1.281 2.287 -0.228 5.789 4.332

## CN(C)[C@H]1NC(=O)[C@H]1CF

Energy above the relaxed shape: 3.957 eV

21
positions, forces
C -2.028 -0.645 -0.341 -2.180 -0.895 -3.223
N -0.906 -0.173 0.371 1.293 0.610 -1.947
C -0.950 -0.737 1.668 1.786 4.819 4.608
C 0.289 -0.531 -0.438 -2.983 0.381 -1.326
N 0.096 -0.034 -1.935 6.964 5.058 9.903
C 1.547 0.652 -1.685 -2.099 1.662 -7.418
O 2.115 1.362 -2.582 -1.680 -3.223 4.903
C 1.512 0.257 -0.257 3.381 0.429 1.722
C 1.435 1.507 0.583 1.187 2.527 1.653
F 1.669 1.267 2.013 0.023 0.073 -2.215
H -2.140 -1.820 -0.373 0.679 1.740 -0.510
H -2.238 -0.110 -1.453 0.961 -1.671 3.064
H -2.880 -0.405 0.231 -1.208 0.584 0.617
H 0.065 -0.336 2.359 -2.875 -0.940 -2.027
H -1.892 -0.308 2.310 2.202 -1.397 -1.784
H -0.821 -1.749 1.669 -0.355 -3.100 0.165
H 0.524 -1.562 -0.328 -0.146 -1.314 -0.253
H -0.231 -0.504 -2.623 -2.320 -4.149 -5.770
H 2.429 -0.424 0.056 -1.665 1.633 -0.643
H 2.124 2.384 0.240 -0.398 -2.106 0.661
H 0.488 2.034 0.568 -0.565 -0.721 -0.181

## C=C[C@H](CCO)S/C=C\P(C)C

Energy above the relaxed shape: 0.278 eV

29
positions, forces
C -0.985 -3.570 0.929 0.233 6.110 -2.896
C -0.112 -3.094 -0.027 -0.965 -1.397 1.424
C -0.107 -1.729 -0.628 -0.190 -0.074 0.233
C -0.175 -1.744 -2.151 0.016 -0.045 -0.021
C -0.267 -0.354 -2.770 -0.019 -0.017 0.014
O -1.351 0.392 -2.251 -0.004 0.017 0.010
S 1.410 -0.828 -0.113 -0.010 -0.017 0.013
C 0.946 -0.463 1.552 0.011 -0.008 0.010
C 0.380 0.708 1.866 0.001 0.010 -0.031
P -0.059 1.961 0.621 -0.008 -0.001 0.011
C 1.559 2.786 0.358 0.000 0.018 0.038
C -0.857 3.192 1.724 -0.008 0.004 -0.015
H -1.760 -2.821 1.254 0.693 -1.133 -0.087
H -0.957 -4.487 1.312 0.157 -3.519 1.423
H 0.662 -3.771 -0.373 0.089 0.059 -0.105
H -0.947 -1.150 -0.243 -0.009 0.019 0.002
H 0.692 -2.268 -2.562 -0.002 0.000 0.005
H -1.063 -2.316 -2.426 -0.009 0.001 -0.002
H 0.671 0.186 -2.630 0.019 0.007 0.000
H -0.435 -0.456 -3.842 0.008 -0.003 0.003
H -1.048 0.864 -1.464 -0.005 -0.002 -0.011
H 1.146 -1.218 2.303 0.000 -0.004 -0.009
H 0.115 0.896 2.903 -0.003 -0.003 0.016
H 1.402 3.682 -0.243 -0.003 0.003 -0.005
H 2.217 2.114 -0.187 0.015 -0.018 -0.014
H 2.027 3.065 1.303 -0.008 -0.006 -0.021
H -1.082 4.090 1.150 0.000 0.001 -0.001
H -0.220 3.462 2.566 0.010 0.003 0.011
H -1.797 2.792 2.100 -0.005 -0.007 0.002